Geometry (calculated, gas phase, Å, at the energy minimum)

**C#CC[C@H]1COC(=O)[C@@H]1CCl, C8H9ClO2**

20
C#CC[C@H]1COC(=O)[C@@H]1CCl C8H9ClO2
C -0.73 1.77 2.48
C -1.14 0.96 1.68
C -1.59 -0.01 0.69
C -0.63 -0.14 -0.50
C -0.50 1.16 -1.30
O 0.78 1.11 -1.94
C 1.58 0.23 -1.31
O 2.71 0.03 -1.65
C 0.83 -0.43 -0.16
C 1.25 -1.88 -0.05
Cl 0.54 -2.66 1.38
H -0.39 2.47 3.20
H -1.71 -0.98 1.17
H -2.57 0.29 0.31
H -1.00 -0.93 -1.15
H -1.26 1.26 -2.07
H -0.53 2.03 -0.64
H 1.12 0.11 0.75
H 2.32 -1.96 0.03
H 0.91 -2.45 -0.92

Rotational constants (GHz): 0.996, 0.894, 0.564

**C#CC[C@H]1COC(=O)[C@@H]1Cc1ccccc1, C14H14O2**

30
C#CC[C@H]1COC(=O)[C@@H]1Cc1ccccc1 C14H14O2
C -0.86 2.37 -2.21
C -0.94 1.21 -1.89
C -0.98 -0.19 -1.48
C 0.40 -0.84 -1.41
C 1.11 -0.89 -2.76
O 2.51 -0.96 -2.47
C 2.75 -0.49 -1.22
O 3.85 -0.42 -0.76
C 1.44 -0.12 -0.55
C 1.46 -0.47 0.94
C 0.16 -0.13 1.61
C -0.70 -1.14 2.05
C -1.94 -0.83 2.61
C -2.33 0.49 2.73
C -1.48 1.51 2.31
C -0.24 1.19 1.75
H -0.82 3.39 -2.50
H -1.48 -0.27 -0.51
H -1.60 -0.75 -2.20
H 0.28 -1.86 -1.03
H 0.85 -1.77 -3.35
H 0.91 0.01 -3.34
H 1.32 0.96 -0.67
H 1.67 -1.53 1.05
H 2.29 0.07 1.40
H -0.40 -2.18 1.96
H -2.59 -1.63 2.95
H -3.30 0.74 3.16
H -1.78 2.54 2.40
H 0.41 1.99 1.42

Rotational constants (GHz): 0.858, 0.387, 0.324